Conformers of C[Si](C)(C)[C@@H]1CN[C@@H](/C=C\[C@@H]2CCc3onnc3[C@@]2(F)C#N)S1 (computed, gas phase, atoms numbered as in the SMILES, hydrogens last, ±0.004 eV):

conformer	shape	ΔE (eV)
1	C1-Si2-C5-C6 57°; N7-C8-C9-C10 -170°; C9-C10-C11-C12 -120°	0.000
2	C1-Si2-C5-C6 175°; N7-C8-C9-C10 -44°; C9-C10-C11-C12 -117°	0.005
3	C1-Si2-C5-C6 -67°; N7-C8-C9-C10 -129°; C9-C10-C11-C12 -139°	0.027
4	C1-Si2-C5-C6 -69°; N7-C8-C9-C10 -175°; C9-C10-C11-C12 -123°	0.058